Geometry of C1CCCSCC1, C6H12S, calculated (gas phase, Å, at the energy minimum):

Rotational constants (GHz): 2.650, 2.348, 1.439

19
C1CCCSCC1
C 0.344 1.311 -0.091
C -0.012 0.710 1.273
C -1.223 -0.222 1.290
C -1.294 -1.224 0.141
S 0.266 -2.031 -0.286
C 0.896 -0.811 -1.464
C 1.381 0.506 -0.875
H 0.758 2.308 0.065
H -0.558 1.452 -0.695
H 0.858 0.169 1.649
H -0.205 1.515 1.985
H -1.229 -0.763 2.238
H -2.141 0.372 1.264
H -1.658 -0.748 -0.771
H -1.997 -2.020 0.383
H 0.112 -0.636 -2.203
H 1.718 -1.311 -1.977
H 2.234 0.310 -0.222
H 1.750 1.114 -1.706